Computed tautomeric equilibria (gas phase, 298.15 K, from a machine-learned potential, ±1.5 kJ/mol)

tautomer A: tautomer B, ΔH (A to B) (kJ/mol), ΔG (A to B) (kJ/mol), B at equilibrium (%)
CCC(=O)C1CC1: CCC(O)=C1CC1, 99.3, 98.2, <1
CCC(=O)C1CC1: CC=C(O)C1CC1, 58.6, 58.1, <1
N=CCO: NC=CO, 3.3, 2.4, 27
N=CCO: NCC=O, -16.9, -20.0, >99
CC(=O)C=C=CCF: C=C(O)C=C=CCF, 46.8, 49.8, <1
NC(S)C(=O)OCCl: N=C(S)C(O)OCCl, 58.6, 59.7, <1
NC(S)C(=O)OCCl: NC(=S)C(O)OCCl, 19.1, 22.7, <1
NC(S)C(=O)OCCl: NC(S)=C(O)OCCl, 84.5, 84.5, <1
CCNC(=O)NCC: CCN=C(O)NCC, 70.2, 70.2, <1
CC(=O)NCC(C)CF: CC(O)=NCC(C)CF, 55.1, 54.7, <1
CC(=O)NCC(C)CF: C=C(O)NCC(C)CF, 106.4, 109.2, <1
O=C1CC(C(=O)O)CO1: O=C1CC(=C(O)O)CO1, 102.4, 98.8, <1
O=C1CC(C(=O)O)CO1: O=C(O)C1C=C(O)OC1, 94.6, 93.3, <1
O=C1CC(C(=O)O)CO1: OC1=CC(=C(O)O)CO1, 188.8, 182.7, <1
C=CCNC(=O)NCO: C=CCN=C(O)NCO, 64.7, 66.1, <1
C=CCNC(=O)NCO: C=CCNC(O)=NCO, 66.3, 65.6, <1
CC(=O)OCC1CO1: C=C(O)OCC1CO1, 105.1, 112.1, <1
CCC(S)CC(=O)O: CCC(S)C=C(O)O, 97.6, 99.2, <1
C#CCN(C)C(=O)CF: C#CCN(C)C(O)=CF, 91.2, 94.3, <1
C=CCC1COC(=O)C1: C=CCC1C=C(O)OC1, 99.8, 98.3, <1